# Hydrogenation of the C=O bond with [H][H] by substituent (calculated, isolated molecules, 298.15 K, ±0.7 kcal/mol)

| substituent | molecule | product | reaction enthalpy (kcal/mol) |
| --- | --- | --- | --- |
| cyano | CCCC(=O)c1cccc(C#N)c1 | CCCC(O)c1cccc(C#N)c1 | -13.1 |
| methylsulfonyl | CCCC(=O)c1cccc(S(C)(=O)=O)c1 | CCCC(O)c1cccc(S(C)(=O)=O)c1 | -12.9 |
| trifluoromethyl | CCCC(=O)c1cccc(C(F)(F)F)c1 | CCCC(O)c1cccc(C(F)(F)F)c1 | -12.9 |
| mercapto | CCCC(=O)c1cccc(S)c1 | CCCC(O)c1cccc(S)c1 | -12.5 |
| vinyl | C=Cc1cccc(C(=O)CCC)c1 | C=Cc1cccc(C(O)CCC)c1 | -12.5 |
| carboxy | CCCC(=O)c1cccc(C(=O)O)c1 | CCCC(O)c1cccc(C(=O)O)c1 | -12.4 |
| amino | CCCC(=O)c1cccc(N)c1 | CCCC(O)c1cccc(N)c1 | -12.2 |
| methoxycarbonyl | CCCC(=O)c1cccc(C(=O)OC)c1 | CCCC(O)c1cccc(C(=O)OC)c1 | -12.0 |